**Calculated conformers (gas phase, atoms numbered as in the SMILES, hydrogens last, machine-learned potential, ±0.4 kJ/mol)**

O=C(CC(=O)C(F)(F)F)c1ccc([N+](=O)[O-])cc1

conformer: shape | ΔE (kJ/mol)
1: O1-C2-C3-C4 112°; C2-C3-C4-O5 -15°; C3-C4-C6-F7 -67°; O1-C2-C10-C11 -6°; C12-C13-N14-O15 179° | 0.00
2: O1-C2-C3-C4 2°; C2-C3-C4-O5 -96°; C3-C4-C6-F7 -34°; O1-C2-C10-C11 180°; C12-C13-N14-O15 -1° | 0.72
3: O1-C2-C3-C4 -2°; C2-C3-C4-O5 104°; C3-C4-C6-F7 -102°; O1-C2-C10-C11 1°; C12-C13-N14-O15 -178° | 1.09
4: O1-C2-C3-C4 -115°; C2-C3-C4-O5 -113°; C3-C4-C6-F7 -65°; O1-C2-C10-C11 6°; C12-C13-N14-O15 -179° | 1.28
5: O1-C2-C3-C4 118°; C2-C3-C4-O5 114°; C3-C4-C6-F7 -176°; O1-C2-C10-C11 170°; C12-C13-N14-O15 178° | 1.34

O=C(CC(=O)C(F)F)c1ccco1

1: O1-C2-C3-C4 2°; C2-C3-C4-O5 -118°; C3-C4-C6-F7 140°; O1-C2-C9-C10 0° | 0.00
2: O1-C2-C3-C4 -109°; C2-C3-C4-O5 9°; C3-C4-C6-F7 -54°; O1-C2-C9-C10 2° | 1.47
3: O1-C2-C3-C4 110°; C2-C3-C4-O5 -11°; C3-C4-C6-F7 53°; O1-C2-C9-C10 -3° | 1.48
4: O1-C2-C3-C4 -2°; C2-C3-C4-O5 118°; C3-C4-C6-F7 -23°; O1-C2-C9-C10 -180° | 5.50

O=C(CC(=O)C1CC1)C1CCC1

1: O1-C2-C3-C4 -94°; C2-C3-C4-O5 -116°; C3-C4-C6-C7 -145°; O1-C2-C9-C10 102° | 0.00
2: O1-C2-C3-C4 -96°; C2-C3-C4-O5 -106°; C3-C4-C6-C7 148°; O1-C2-C9-C10 -101° | 0.85
3: O1-C2-C3-C4 -118°; C2-C3-C4-O5 -101°; C3-C4-C6-C7 143°; O1-C2-C9-C10 -18° | 3.50
4: O1-C2-C3-C4 117°; C2-C3-C4-O5 -1°; C3-C4-C6-C7 147°; O1-C2-C9-C10 -55° | 5.16